Calculated conformers of C/N=N/CCF (isolated molecules, atoms numbered as in the SMILES, hydrogens last, from a machine-learned potential, ±0.004 eV)

| conformer | shape | relative energy (eV) |
| --- | --- | --- |
| 1 | N2-N3-C4-C5 125°; N3-C4-C5-F6 -69° | 0.000 |
| 2 | N2-N3-C4-C5 -120°; N3-C4-C5-F6 -174° | 0.038 |